Enthalpies of homolysis of C#CC=CCOC(C=C)C(C)(C)C, computed (isolated molecules, 298.15 K, from a machine-learned potential, ±2 kJ/mol)

bond: radicals formed, enthalpy of homolysis (kJ/mol)
C-C: [C]#C + [CH]=CCOC(C=C)C(C)(C)C, 582
C-H: [C]#CC=CCOC(C=C)C(C)(C)C + [H], 544
C-H: [CH]=CC(OCC=CC#C)C(C)(C)C + [H], 466
C-H: C#CC=[C]COC(C=C)C(C)(C)C + [H], 464
C-H: C#CC=CCOC([C]=C)C(C)(C)C + [H], 455
C-H: C#CC=CCOC(C=C)C([CH2])(C)C + [H], 429
C-H: C#C[C]=CCOC(C=C)C(C)(C)C + [H], 425
C-C: [CH]=CC#C + [CH2]OC(C=C)C(C)(C)C, 420
C-C: C#CC=CCO[CH]C(C)(C)C + [CH]=C, 407
C-C: C#CC=CCOC(C=C)[C](C)C + [CH3], 371
C-H: C#CC=CCO[C](C=C)C(C)(C)C + [H], 358
C-H: C#CC=C[CH]OC(C=C)C(C)(C)C + [H], 320
C-O: C#CC=CC[O] + C=C[CH]C(C)(C)C, 308
C-C: C#CC=CCO[CH]C=C + C[C](C)C, 295
C-O: C#CC=C[CH2] + C=CC([O])C(C)(C)C, 285